Bond strengths (computed, gas phase, 298.15 K, some bonds left out, ±0.02 eV):

CCC=CC(=O)CS:

| bond | radicals formed | bond dissociation enthalpy (eV) |
| --- | --- | --- |
| C-S | [CH2]C(=O)C=CCC + [SH] | 2.961 |
| C-C | [CH3] + [CH2]C=CC(=O)CS | 3.152 |
| C-C | CCC=C[C]=O + [CH2]S | 3.307 |
| C-H | CCC=CC(=O)[CH]S + [H] | 3.502 |
| S-H | CCC=CC(=O)C[S] + [H] | 3.794 |
| C-C | [CH]=CCC + O=[C]CS | 4.236 |
| C-C | [CH2]C + [CH]=CC(=O)CS | 4.396 |
| C-H | [CH2]CC=CC(=O)CS + [H] | 4.441 |
| C-H | CC[C]=CC(=O)CS + [H] | 4.689 |
| C-H | CCC=[C]C(=O)CS + [H] | 4.751 |

CC(C)(C)C1CCSC1:

| bond | radicals formed | bond dissociation enthalpy (eV) |
| --- | --- | --- |
| C-C | C[C](C)C + [CH]1CCSC1 | 3.618 |
| C-C | [CH3] + C[C](C)C1CCSC1 | 3.739 |
| C-H | CC(C)(C)C1[CH]SCC1 + [H] | 3.924 |
| C-H | CC(C)(C)C1C[CH]SC1 + [H] | 3.959 |
| C-H | CC(C)(C)[C]1CCSC1 + [H] | 4.166 |
| C-H | CC(C)(C)C1[CH]CSC1 + [H] | 4.247 |
| C-H | [CH2]C(C)(C)C1CCSC1 + [H] | 4.424 |

ONC1CSC(F)S1:

| bond | radicals formed | bond dissociation enthalpy (eV) |
| --- | --- | --- |
| N-O | [OH] + [NH]C1CSC(F)S1 | 2.772 |
| C-N | [NH]O + FC1S[CH]CS1 | 2.844 |
| O-H | [O]NC1CSC(F)S1 + [H] | 3.324 |
| N-H | O[N]C1CSC(F)S1 + [H] | 3.621 |
| C-H | ON[C]1CSC(F)S1 + [H] | 4.025 |
| C-H | ONC1[CH]SC(F)S1 + [H] | 4.065 |
| C-H | ONC1CS[C](F)S1 + [H] | 4.145 |
| C-F | ONC1CS[CH]S1 + [F] | 4.403 |

COP(=O)(OC)C(C)C:

| bond | radicals formed | bond dissociation enthalpy (eV) |
| --- | --- | --- |
| C-C | C[CH]P(=O)(OC)OC + [CH3] | 3.784 |
| C-P | CO[P](=O)OC + C[CH]C | 3.875 |
| C-O | [CH3] + COP([O])(=O)C(C)C | 3.882 |
| C-H | COP(=O)(OC)[C](C)C + [H] | 4.111 |
| C-H | [CH2]OP(=O)(OC)C(C)C + [H] | 4.268 |
| C-H | [CH2]C(C)P(=O)(OC)OC + [H] | 4.381 |
| O-P | C[O] + CO[P](=O)C(C)C | 4.734 |